Calculated forces (eV/Å, ±0.009) and positions (Å), distorted molecules. Atoms in the order of the SMILES, hydrogens last

NC[C@@H]1CC[C@@H]1C(F)(F)F

Energy above the relaxed shape: 1.450 eV

N1: force (0.964, -0.001, 2.645); at (-1.300, 1.498, -1.711)
C2: force (6.073, 2.642, -1.025); at (-1.549, 0.550, -0.483)
C3: force (-5.740, -1.867, -2.400); at (-0.308, -0.463, -0.515)
C4: force (0.373, 0.793, -2.098); at (-0.433, -1.622, 0.600)
C5: force (-0.049, 0.139, 4.544); at (1.134, -1.525, 0.558)
C6: force (1.514, -0.877, 2.313); at (1.062, -0.145, -0.151)
C7: force (0.757, 1.159, 1.170); at (1.266, 0.942, 0.829)
F8: force (-0.907, -0.313, -0.468); at (2.553, 1.002, 1.291)
F9: force (-0.078, -0.017, -0.039); at (1.029, 2.151, 0.286)
F10: force (0.153, -0.100, -0.345); at (0.486, 0.861, 1.925)
H11: force (0.333, 0.310, -0.033); at (-2.151, 2.049, -1.796)
H12: force (-1.815, -0.901, -1.163); at (-0.520, 2.134, -1.327)
H13: force (-0.611, -0.558, -0.648); at (-1.481, 1.125, 0.472)
H14: force (-2.956, -1.829, -0.209); at (-2.412, 0.072, -0.665)
H15: force (0.385, 1.209, 2.459); at (-0.371, -0.975, -1.605)
H16: force (0.670, 0.016, 0.241); at (-0.989, -1.249, 1.460)
H17: force (0.511, 0.295, 0.090); at (-0.935, -2.542, 0.259)
H18: force (-0.843, 0.734, -2.375); at (1.636, -1.640, 1.642)
H19: force (0.459, -1.169, -1.244); at (1.607, -2.256, -0.012)
H20: force (0.809, 0.334, -1.412); at (1.808, -0.016, -0.872)

Bond to hydrogen, length, relaxed length, force on H away from its neighbour:
N1–H11 1.017 1.011 -0.108
N1–H12 1.077 1.011 -2.261
C2–H13 1.117 1.096 -0.879
C2–H14 1.003 1.091 3.452
C3–H15 1.206 1.091 -2.756
C4–H16 1.090 1.088 -0.146
C4–H17 1.102 1.088 -0.507
C5–H18 1.200 1.088 -2.568
C5–H19 1.041 1.088 1.711
C6–H20 1.045 1.088 1.592

C#CCCSSCS(C)(=O)=O

Energy above the relaxed shape: 0.881 eV

C1: force (5.322, 4.707, 4.953); at (-2.343, -3.480, -1.146)
C2: force (-8.534, -7.669, -8.084); at (-1.525, -2.761, -0.389)
C3: force (2.849, 2.530, 2.707); at (-0.720, -2.027, 0.391)
C4: force (0.054, 0.259, 0.229); at (-1.451, -0.932, 1.156)
S5: force (-0.007, -0.009, -0.006); at (-2.270, 0.307, 0.112)
S6: force (-0.002, -0.003, -0.003); at (-0.841, 0.967, -1.166)
C7: force (-0.015, -0.020, 0.018); at (0.016, 2.270, -0.253)
S8: force (0.032, 0.057, 0.014); at (1.531, 1.755, 0.540)
C9: force (0.012, 0.020, 0.010); at (2.558, 1.270, -0.812)
O10: force (-0.003, 0.000, 0.003); at (1.269, 0.590, 1.336)
O11: force (-0.020, -0.044, -0.022); at (2.096, 2.925, 1.146)
H12: force (-0.051, -0.052, -0.061); at (-2.995, -4.054, -1.754)
H13: force (0.169, 0.091, 0.168); at (-0.223, -2.675, 1.115)
H14: force (0.183, 0.152, 0.104); at (0.066, -1.572, -0.213)
H15: force (0.000, 0.023, 0.016); at (-0.763, -0.430, 1.829)
H16: force (0.013, -0.026, -0.027); at (-2.282, -1.347, 1.729)
H17: force (0.010, -0.004, -0.007); at (-0.619, 2.649, 0.548)
H18: force (0.003, 0.016, -0.009); at (0.270, 3.081, -0.934)
H19: force (-0.007, -0.006, -0.001); at (3.495, 0.947, -0.366)
H20: force (-0.007, -0.014, -0.012); at (2.084, 0.450, -1.344)
H21: force (-0.001, -0.008, 0.008); at (2.724, 2.128, -1.459)

Bond to hydrogen, length, relaxed length, force on H away from its neighbour:
C1–H12 1.060 1.060 0.094
C3–H13 1.091 1.091 0.134
C3–H14 1.091 1.091 0.138
C4–H15 1.085 1.085 0.021
C4–H16 1.091 1.091 -0.014
C7–H17 1.090 1.090 -0.012
C7–H18 1.089 1.089 0.018
C9–H19 1.087 1.087 -0.005
C9–H20 1.086 1.086 0.019
C9–H21 1.087 1.087 -0.011

OB(O)c1cccc(Cc2ccccc2)c1

Energy above the relaxed shape: 0.293 eV

O1: force (-0.014, 0.011, -0.004); at (-0.889, 4.576, -0.979)
B2: force (0.024, -0.011, 0.000); at (-0.164, 3.486, -0.585)
O3: force (-0.015, 0.015, -0.001); at (1.148, 3.438, -0.946)
C4: force (-0.020, 0.014, -0.001); at (-0.750, 2.301, 0.251)
C5: force (-0.009, 0.017, -0.006); at (-2.059, 2.309, 0.748)
C6: force (-0.026, 0.032, -0.002); at (-2.549, 1.243, 1.490)
C7: force (0.022, -0.056, 0.022); at (-1.731, 0.148, 1.749)
C8: force (-0.008, 0.019, -0.016); at (-0.424, 0.107, 1.270)
C9: force (0.012, 0.005, -0.001); at (0.468, -1.082, 1.535)
C10: force (-0.010, 0.045, 0.055); at (0.831, -1.828, 0.274)
C11: force (-0.173, -0.175, -0.217); at (2.146, -1.878, -0.177)
C12: force (-0.468, -0.956, -1.382); at (2.473, -2.559, -1.346)
C13: force (-1.613, 3.468, 5.934); at (1.502, -3.242, -2.151)
C14: force (1.150, -0.535, -1.173); at (0.162, -3.153, -1.636)
C15: force (0.217, -0.052, -0.137); at (-0.158, -2.470, -0.471)
C16: force (0.017, -0.031, 0.017); at (0.048, 1.187, 0.524)
H17: force (0.011, -0.002, -0.001); at (-1.807, 4.544, -0.712)
H18: force (-0.001, -0.011, 0.003); at (1.401, 4.208, -1.459)
H19: force (0.007, -0.015, 0.002); at (-2.713, 3.155, 0.568)
H20: force (0.013, -0.005, -0.005); at (-3.561, 1.264, 1.870)
H21: force (-0.001, 0.018, -0.012); at (-2.109, -0.683, 2.333)
H22: force (0.000, -0.006, 0.001); at (-0.037, -1.757, 2.228)
H23: force (-0.003, -0.004, -0.002); at (1.383, -0.747, 2.026)
H24: force (0.025, -0.015, -0.027); at (2.923, -1.381, 0.391)
H25: force (0.099, 0.086, 0.104); at (3.500, -2.588, -1.683)
H26: force (0.879, -1.855, -3.180); at (1.732, -3.729, -2.987)
H27: force (-0.147, 0.025, 0.080); at (-0.615, -3.649, -2.202)
H28: force (0.033, -0.025, -0.049); at (-1.188, -2.427, -0.137)
H29: force (0.000, 0.001, -0.003); at (1.061, 1.164, 0.140)

Bond to hydrogen, length, relaxed length, force on H away from its neighbour:
O1–H17 0.957 0.957 -0.011
O3–H18 0.959 0.959 -0.011
C5–H19 1.084 1.084 -0.016
C6–H20 1.081 1.081 -0.014
C7–H21 1.084 1.084 -0.020
C9–H22 1.091 1.091 0.004
C9–H23 1.091 1.091 -0.005
C11–H24 1.083 1.083 -0.003
C12–H25 1.081 1.081 0.059
C13–H26 0.994 1.080 3.785
C14–H27 1.082 1.082 0.052
C15–H28 1.084 1.084 -0.047
C16–H29 1.084 1.084 0.001

O=C[C@@H](CB(O)O)C(F)(F)F

Energy above the relaxed shape: 0.986 eV

O1: force (-0.003, 0.016, 0.004); at (0.563, 0.777, -1.881)
C2: force (-0.026, 0.051, -0.009); at (0.411, -0.379, -1.575)
C3: force (-0.102, -0.108, 0.283); at (-0.011, -0.793, -0.176)
C4: force (-0.856, -1.122, 3.239); at (-0.458, 0.411, 0.640)
B5: force (-0.053, -0.056, 0.360); at (0.703, 1.472, 0.787)
O6: force (0.014, -0.032, -0.058); at (0.507, 2.819, 0.862)
O7: force (0.025, 0.005, -0.038); at (1.969, 0.996, 0.945)
C8: force (-0.040, -0.060, 0.075); at (-1.061, -1.876, -0.259)
F9: force (0.003, 0.013, -0.011); at (-2.169, -1.446, -0.877)
F10: force (0.007, 0.019, 0.000); at (-0.615, -2.938, -0.948)
F11: force (0.012, -0.029, -0.069); at (-1.423, -2.313, 0.949)
H12: force (0.001, -0.001, 0.025); at (0.591, -1.188, -2.299)
H13: force (0.009, 0.003, 0.005); at (0.866, -1.261, 0.281)
H14: force (1.174, 1.406, -4.050); at (-0.835, -0.028, 1.937)
H15: force (-0.118, -0.097, 0.247); at (-1.344, 0.853, 0.181)
H16: force (-0.030, 0.012, 0.010); at (-0.396, 3.086, 0.693)
H17: force (-0.016, -0.017, -0.011); at (2.609, 1.706, 1.038)

Bond to hydrogen, length, relaxed length, force on H away from its neighbour:
C2–H12 1.100 1.100 -0.016
C3–H13 1.094 1.094 0.008
C4–H14 1.420 1.093 -4.445
C4–H15 1.091 1.091 -0.047
O6–H16 0.957 0.957 0.030
O7–H17 0.960 0.960 -0.024

CN(Cc1cccs1)C(=O)CBr

Energy above the relaxed shape: 1.557 eV

C1: force (-0.007, 0.006, 0.017); at (0.380, 1.236, -1.443)
N2: force (-0.021, 0.021, -0.010); at (-0.162, 1.278, -0.099)
C3: force (-0.090, 0.041, 0.066); at (0.720, 0.785, 0.953)
C4: force (-0.533, 1.095, 0.178); at (0.835, -0.709, 0.956)
C5: force (-0.229, 4.832, 0.087); at (1.907, -1.457, 0.553)
C6: force (9.812, -8.508, -3.631); at (1.529, -2.705, 0.696)
C7: force (-5.834, -0.530, 2.172); at (0.421, -3.137, 1.108)
S8: force (-1.022, 0.877, 0.389); at (-0.472, -1.716, 1.444)
C9: force (-0.013, -0.009, 0.029); at (-1.482, 1.379, 0.211)
O10: force (0.012, 0.029, -0.036); at (-1.908, 1.176, 1.338)
C11: force (0.006, 0.003, -0.004); at (-2.443, 1.793, -0.883)
Br12: force (0.001, 0.004, 0.004); at (-2.879, 0.259, -1.997)
H13: force (-0.003, -0.003, -0.004); at (1.293, 1.830, -1.479)
H14: force (0.008, -0.001, 0.002); at (-0.324, 1.636, -2.162)
H15: force (-0.002, -0.001, -0.012); at (0.616, 0.209, -1.730)
H16: force (-0.009, -0.012, -0.001); at (1.711, 1.209, 0.783)
H17: force (0.004, 0.014, -0.010); at (0.336, 1.152, 1.901)
H18: force (-0.011, -0.371, 0.005); at (2.832, -1.016, 0.209)
H19: force (-2.397, 2.518, 0.881); at (2.396, -3.613, 0.376)
H20: force (0.326, 0.009, -0.125); at (-0.022, -4.103, 1.275)
H21: force (-0.005, -0.007, 0.008); at (-2.063, 2.565, -1.543)
H22: force (0.007, -0.008, -0.006); at (-3.367, 2.103, -0.412)

Bond to hydrogen, length, relaxed length, force on H away from its neighbour:
C1–H13 1.090 1.090 -0.004
C1–H14 1.083 1.083 -0.007
C1–H15 1.092 1.092 0.004
C3–H16 1.091 1.091 -0.013
C3–H17 1.087 1.087 -0.005
C5–H18 1.081 1.081 -0.162
C6–H19 1.296 1.079 -3.586
C7–H20 1.076 1.076 -0.162
C11–H21 1.084 1.084 -0.012
C11–H22 1.082 1.082 -0.011

C=CC[C@@H](OC(C)=O)C(C)(C)C

Energy above the relaxed shape: 2.216 eV

C1: force (-0.176, -1.431, 3.779); at (2.712, 1.602, -1.628)
C2: force (0.375, 0.503, -2.832); at (2.371, 0.753, -0.583)
C3: force (2.885, 1.070, -2.449); at (1.395, -0.442, -0.654)
C4: force (-2.647, -1.204, -3.625); at (0.327, -0.239, 0.332)
O5: force (0.100, 0.569, 2.179); at (-0.378, 0.944, -0.159)
C6: force (-0.343, 0.355, -3.523); at (-0.260, 2.027, 0.714)
C7: force (-1.976, -0.782, 4.592); at (-0.927, 3.240, 0.070)
O8: force (0.544, -0.359, 1.611); at (0.386, 2.053, 1.700)
C9: force (-3.662, 7.043, -2.502); at (-0.666, -1.447, 0.326)
C10: force (1.522, -3.179, 2.854); at (-1.320, -1.551, -1.141)
C11: force (0.312, -3.987, 2.188); at (-1.824, -0.981, 1.272)
C12: force (0.515, -3.642, 6.400); at (-0.046, -2.603, 0.720)
H13: force (-0.793, -0.167, -1.819); at (2.249, 1.500, -2.546)
H14: force (-0.088, -0.241, -0.014); at (3.400, 2.428, -1.472)
H15: force (0.535, 0.269, 1.240); at (2.861, 0.892, 0.335)
H16: force (-0.517, -0.172, 1.683); at (1.130, -0.457, -1.768)
H17: force (-0.065, 0.402, 0.171); at (1.942, -1.384, -0.487)
H18: force (1.062, 0.527, 2.511); at (0.662, -0.083, 1.282)
H19: force (-0.446, -0.889, -1.000); at (-0.774, 4.090, 0.800)
H20: force (0.776, 0.682, -0.036); at (-2.005, 2.947, -0.016)
H21: force (1.298, 0.507, -2.930); at (-0.554, 3.467, -0.839)
H22: force (-0.031, 0.275, -0.360); at (-0.587, -1.965, -1.823)
H23: force (-0.762, 2.426, -0.858); at (-1.807, -0.710, -1.450)
H24: force (-0.210, -0.281, -0.285); at (-2.081, -2.310, -0.988)
H25: force (-0.640, 0.296, -1.713); at (-1.408, -0.884, 2.351)
H26: force (-0.121, 0.366, -0.195); at (-2.387, -0.127, 0.960)
H27: force (0.956, 2.156, -0.338); at (-2.517, -1.945, 1.384)
H28: force (-0.044, 0.249, 0.029); at (-0.755, -3.427, 0.903)
H29: force (-1.164, -0.082, -2.029); at (0.530, -2.495, 1.764)
H30: force (2.808, -1.278, -2.728); at (0.619, -2.998, 0.092)

Bond to hydrogen, length, relaxed length, force on H away from its neighbour:
C1–H13 1.033 1.083 1.988
C1–H14 1.086 1.081 -0.241
C2–H15 1.050 1.084 1.370
C3–H16 1.145 1.091 -1.515
C3–H17 1.102 1.091 -0.350
C4–H18 1.019 1.090 2.770
C7–H19 1.131 1.085 -1.374
C7–H20 1.120 1.089 -0.922
C7–H21 1.008 1.089 3.235
C10–H22 1.083 1.090 0.101
C10–H23 1.020 1.089 2.625
C10–H24 1.086 1.090 0.303
C11–H25 1.160 1.091 -1.797
C11–H26 1.069 1.089 0.413
C11–H27 1.193 1.090 -2.330
C12–H28 1.102 1.090 -0.153
C12–H29 1.197 1.092 -2.337
C12–H30 0.996 1.090 4.100